Isomers, calculated (gas phase, 298.15 K, machine-learned potential, ±0.009 eV)

C5H8ClNO2:

isomer	relative enthalpy (eV)
CC(=O)O/C=N\CCCl	0.005
CC(=O)O/C=N/CCCl	0.000

C8H11NO2:

isomer	relative enthalpy (eV)
CC(=O)N[C@@H]1C=C[C@H](O)C=C1	0.002
CC(=O)N[C@@H]1C=C[C@@H](O)C=C1	0.000

C11H17NO3:

isomer	relative enthalpy (eV)
CC(=O)[C@H]1CO[C@H]2[C@@H]1CCC[C@@H]2/C=N\O	0.153
CC(=O)[C@H]1CO[C@H]2[C@H]1CCC[C@H]2/C=N/O	0.070
CC(=O)[C@H]1CO[C@H]2[C@H]1CCC[C@@H]2/C=N\O	0.056
CC(=O)[C@H]1CO[C@@H]2[C@H]1CCC[C@H]2/C=N/O	0.000